Conformers of COC(=O)[C@H]1SC[C@@H](C)[C@H]2[C@H]1N[C@H](N)C[C@@H]2/C=N\c1nnn[nH]1 (computed, gas phase, atoms numbered as in the SMILES, hydrogens last, ±0.1 kcal/mol)

| conformer | shape | relative energy (kcal/mol) |
| --- | --- | --- |
| 1 | C1-O2-C3-O4 3°; O2-C3-C5-S6 69°; N12-C13-N14-H38 51°; C15-C16-C17-N18 99°; C17-N18-C19-N20 -24° | 0.00 |
| 2 | C1-O2-C3-O4 -2°; O2-C3-C5-S6 124°; N12-C13-N14-H38 -50°; C15-C16-C17-N18 118°; C17-N18-C19-N20 36° | 0.31 |
| 3 | C1-O2-C3-O4 3°; O2-C3-C5-S6 84°; N12-C13-N14-H38 179°; C15-C16-C17-N18 93°; C17-N18-C19-N20 -26° | 0.45 |
| 4 | C1-O2-C3-O4 3°; O2-C3-C5-S6 84°; N12-C13-N14-H38 60°; C15-C16-C17-N18 -50°; C17-N18-C19-N20 -50°; C3 on C5 axial; C9 on C8 equatorial; C16 on C10 equatorial; N12 on C11 equatorial; C8 on C10 equatorial; C5 on C11 equatorial; N14 on C13 equatorial; C17 on C16 equatorial | 2.02 |
| 5 | C1-O2-C3-O4 -2°; O2-C3-C5-S6 167°; N12-C13-N14-H38 58°; C15-C16-C17-N18 -54°; C17-N18-C19-N20 -44°; C3 on C5 axial; C9 on C8 equatorial; C16 on C10 equatorial; N12 on C11 equatorial; C8 on C10 equatorial; C5 on C11 equatorial; N14 on C13 equatorial; C17 on C16 equatorial | 2.04 |